Effects of one substituent (calculated, isolated molecules, 298.15 K, from a machine-learned potential, ±2 kJ/mol):

Bond dissociation enthalpy

substituent	molecule	product	bond dissociation enthalpy (kJ/mol)
dimethylamino	CN(C)CC(=O)N(C)CCc1ccccc1	CN(C)C[C]=O + C[N]CCc1ccccc1	380.0
tert-butyl	CN(CCc1ccccc1)C(=O)CC(C)(C)C	C[N]CCc1ccccc1 + CC(C)(C)C[C]=O	380.9
methoxy	COCC(=O)N(C)CCc1ccccc1	COC[C]=O + C[N]CCc1ccccc1	383.4
H	CC(=O)N(C)CCc1ccccc1	C[C]=O + C[N]CCc1ccccc1	383.7
methyl	CCC(=O)N(C)CCc1ccccc1	CC[C]=O + C[N]CCc1ccccc1	384.1
ethyl	CCCC(=O)N(C)CCc1ccccc1	CCC[C]=O + C[N]CCc1ccccc1	384.7
amino	CN(CCc1ccccc1)C(=O)CN	C[N]CCc1ccccc1 + NC[C]=O	384.7
isopropyl	CC(C)CC(=O)N(C)CCc1ccccc1	CC(C)C[C]=O + C[N]CCc1ccccc1	385.0
cyclopropyl	CN(CCc1ccccc1)C(=O)CC1CC1	C[N]CCc1ccccc1 + O=[C]CC1CC1	385.6
chloro	CN(CCc1ccccc1)C(=O)CCl	C[N]CCc1ccccc1 + O=[C]CCl	386.1
vinyl	C=CCC(=O)N(C)CCc1ccccc1	C=CC[C]=O + C[N]CCc1ccccc1	386.2
methylthio	CSCC(=O)N(C)CCc1ccccc1	CSC[C]=O + C[N]CCc1ccccc1	386.4
bromo	CN(CCc1ccccc1)C(=O)CBr	C[N]CCc1ccccc1 + O=[C]CBr	387.1
mercapto	CN(CCc1ccccc1)C(=O)CS	C[N]CCc1ccccc1 + O=[C]CS	387.2
acetoxy	CC(=O)OCC(=O)N(C)CCc1ccccc1	CC(=O)OC[C]=O + C[N]CCc1ccccc1	387.8
fluoro	CN(CCc1ccccc1)C(=O)CF	C[N]CCc1ccccc1 + O=[C]CF	389.0
aminomethyl	CN(CCc1ccccc1)C(=O)CCN	C[N]CCc1ccccc1 + NCC[C]=O	391.0
trifluoromethyl	CN(CCc1ccccc1)C(=O)CC(F)(F)F	C[N]CCc1ccccc1 + O=[C]CC(F)(F)F	391.4
ethynyl	C#CCC(=O)N(C)CCc1ccccc1	C#CC[C]=O + C[N]CCc1ccccc1	391.4
methoxycarbonyl	COC(=O)CC(=O)N(C)CCc1ccccc1	COC(=O)C[C]=O + C[N]CCc1ccccc1	392.3
acetyl	CC(=O)CC(=O)N(C)CCc1ccccc1	CC(=O)C[C]=O + C[N]CCc1ccccc1	393.7
formyl	CN(CCc1ccccc1)C(=O)CC=O	C[N]CCc1ccccc1 + O=[C]CC=O	393.7
nitro	CN(CCc1ccccc1)C(=O)C[N+](=O)[O-]	C[N]CCc1ccccc1 + O=[C]C[N+](=O)[O-]	396.3
hydroxymethyl	CN(CCc1ccccc1)C(=O)CCO	C[N]CCc1ccccc1 + O=[C]CCO	396.7
carbamoyl	CN(CCc1ccccc1)C(=O)CC(N)=O	C[N]CCc1ccccc1 + NC(=O)C[C]=O	397.7
cyano	CN(CCc1ccccc1)C(=O)CC#N	C[N]CCc1ccccc1 + N#CC[C]=O	399.6
hydroxy	CN(CCc1ccccc1)C(=O)CO	C[N]CCc1ccccc1 + O=[C]CO	400.3
acetamido	CC(=O)NCC(=O)N(C)CCc1ccccc1	CC(=O)NC[C]=O + C[N]CCc1ccccc1	400.8
carboxy	CN(CCc1ccccc1)C(=O)CC(=O)O	C[N]CCc1ccccc1 + O=[C]CC(=O)O	405.6
methylsulfonyl	CN(CCc1ccccc1)C(=O)CS(C)(=O)=O	C[N]CCc1ccccc1 + CS(=O)(=O)C[C]=O	408.6

Deprotonation enthalpy

substituent	molecule	product	deprotonation enthalpy (kJ/mol)
nitro	CC(=O)CC(C)[N+](=O)[O-]	CC(=O)C[C-](C)[N+](=O)[O-]	1456.8
formyl	CC(=O)CC(C)C=O	CC(=O)C[C-](C)C=O	1480.3
acetyl	CC(=O)CC(C)C(C)=O	CC(=O)C[C-](C)C(C)=O	1503.4
carboxy	CC(=O)CC(C)C(=O)O	CC(=O)C[C-](C)C(=O)O	1504.9
methylsulfonyl	CC(=O)CC(C)S(C)(=O)=O	CC(=O)C[C-](C)S(C)(=O)=O	1516.1
methoxycarbonyl	COC(=O)C(C)CC(C)=O	COC(=O)[C-](C)CC(C)=O	1518.5
cyano	CC(=O)CC(C)C#N	CC(=O)C[C-](C)C#N	1531.5
carbamoyl	CC(=O)CC(C)C(N)=O	CC(=O)C[C-](C)C(N)=O	1533.9

Proton affinity

substituent	molecule	product	proton affinity (kJ/mol)
cyano	N#Cc1ccnc(-c2ccccc2)n1	N#Cc1ccnc(-c2ccccc2)[nH+]1	871.7
fluoro	Fc1ccnc(-c2ccccc2)n1	Fc1ccnc(-c2ccccc2)[nH+]1	877.8
mercapto	Sc1ccnc(-c2ccccc2)n1	Sc1ccnc(-c2ccccc2)[nH+]1	913.1
acetyl	CC(=O)c1ccnc(-c2ccccc2)n1	CC(=O)c1ccnc(-c2ccccc2)[nH+]1	924.4
acetoxy	CC(=O)Oc1ccnc(-c2ccccc2)n1	CC(=O)Oc1ccnc(-c2ccccc2)[nH+]1	933.8
methoxycarbonyl	COC(=O)c1ccnc(-c2ccccc2)n1	COC(=O)c1ccnc(-c2ccccc2)[nH+]1	936.3
ethyl	CCc1ccnc(-c2ccccc2)n1	CCc1ccnc(-c2ccccc2)[nH+]1	939.7
cyclobutyl	c1ccc(-c2nccc(C3CCC3)n2)cc1	c1ccc(-c2nccc(C3CCC3)[nH+]2)cc1	945.8
acetamido	CC(=O)Nc1ccnc(-c2ccccc2)n1	CC(=O)Nc1ccnc(-c2ccccc2)[nH+]1	950.6
aminomethyl	NCc1ccnc(-c2ccccc2)n1	NCc1ccnc(-c2ccccc2)[nH+]1	966.7